# Isomers (computed, gas phase, 298.15 K, ±0.01 eV)

## C3H3ClFNO

isomer,relative enthalpy (eV)
O=C(CCl)/N=C\F,0.012
O=C(CCl)/N=C/F,0.000

## C9H17NO2

isomer,relative enthalpy (eV)
CC(=O)[C@H]1[C@@H](CO)CCC[C@@H]1N,0.127
CC(=O)[C@H]1[C@H](CO)CCC[C@H]1N,0.107
CC(=O)[C@H]1[C@@H](CO)CCC[C@H]1N,0.091
CC(=O)[C@H]1[C@H](CO)CCC[C@@H]1N,0.000

## C5H7ClF3NO2

isomer,relative enthalpy (eV)
CO/C(CCl)=N\COC(F)(F)F,0.127
CO/C(CCl)=N/COC(F)(F)F,0.000